**Conformers, computed (isolated molecules, atoms numbered as in the SMILES, hydrogens last, ±0.4 kJ/mol)**

**C#C[C@@]1([C@H](N)NC(C)=O)CC[C@@H](F)S1**

| conformer | shape | ΔE (kJ/mol) |
| --- | --- | --- |
| 1 | C2-C3-C4-N5 67°; C3-C4-N5-H17 -68°; C3-C4-N6-C7 -162°; C4-N6-C7-C8 -179° | 0.00 |
| 2 | C2-C3-C4-N5 66°; C3-C4-N5-H17 174°; C3-C4-N6-C7 -166°; C4-N6-C7-C8 -177° | 4.85 |
| 3 | C2-C3-C4-N5 64°; C3-C4-N5-H17 174°; C3-C4-N6-C7 -167°; C4-N6-C7-C8 -176° | 5.62 |
| 4 | C2-C3-C4-N5 -61°; C3-C4-N5-H17 68°; C3-C4-N6-C7 -100°; C4-N6-C7-C8 -169° | 9.08 |
| 5 | C2-C3-C4-N5 -62°; C3-C4-N5-H17 172°; C3-C4-N6-C7 -103°; C4-N6-C7-C8 -177° | 9.82 |

**C#C[C@@]1([C@H](N)NC(C)=O)CC[C@H](F)S1**

| conformer | shape | ΔE (kJ/mol) |
| --- | --- | --- |
| 1 | C2-C3-C4-N5 67°; C3-C4-N5-H17 173°; C3-C4-N6-C7 -165°; C4-N6-C7-C8 -178° | 0.00 |
| 2 | C2-C3-C4-N5 -56°; C3-C4-N5-H17 -70°; C3-C4-N6-C7 -113°; C4-N6-C7-C8 178° | 7.12 |
| 3 | C2-C3-C4-N5 68°; C3-C4-N5-H17 175°; C3-C4-N6-C7 -167°; C4-N6-C7-C8 180° | 10.18 |
| 4 | C2-C3-C4-N5 178°; C3-C4-N5-H17 53°; C3-C4-N6-C7 -114°; C4-N6-C7-C8 -179° | 10.88 |
| 5 | C2-C3-C4-N5 -61°; C3-C4-N5-H17 60°; C3-C4-N6-C7 -111°; C4-N6-C7-C8 -5° | 17.00 |

**COC(=O)[C@@H]1COC(=O)[C@@H]1c1ccc(N)cc1**

| conformer | shape | ΔE (kJ/mol) |
| --- | --- | --- |
| 1 | C1-O2-C3-O4 4°; O2-C3-C5-C6 -173°; C8-C10-C11-C12 150°; C13-C14-N15-H27 26° | 0.00 |
| 2 | C1-O2-C3-O4 6°; O2-C3-C5-C6 -153°; C8-C10-C11-C12 -35°; C13-C14-N15-H27 156° | 1.38 |
| 3 | C1-O2-C3-O4 -5°; O2-C3-C5-C6 16°; C8-C10-C11-C12 159°; C13-C14-N15-H27 -27° | 1.94 |
| 4 | C1-O2-C3-O4 -4°; O2-C3-C5-C6 49°; C8-C10-C11-C12 -24°; C13-C14-N15-H27 -26° | 4.54 |

**NC(=O)c1cnc(S(=O)(=O)Nc2cnno2)[nH]1**

| conformer | shape | ΔE (kJ/mol) |
| --- | --- | --- |
| 1 | H18-N1-C2-O3 176°; N1-C2-C4-C5 0°; N6-C7-S8-O9 164°; C7-S8-N11-C12 60°; S8-N11-C12-C13 31° | 0.00 |
| 2 | H18-N1-C2-O3 5°; N1-C2-C4-C5 -1°; N6-C7-S8-O9 40°; C7-S8-N11-C12 71°; S8-N11-C12-C13 16° | 3.96 |
| 3 | H18-N1-C2-O3 172°; N1-C2-C4-C5 -1°; N6-C7-S8-O9 -54°; C7-S8-N11-C12 51°; S8-N11-C12-C13 -166° | 10.23 |
| 4 | H18-N1-C2-O3 -168°; N1-C2-C4-C5 3°; N6-C7-S8-O9 53°; C7-S8-N11-C12 -51°; S8-N11-C12-C13 163° | 10.27 |

**CS(=O)(=O)[P@@H]CCl**

| conformer | shape | ΔE (kJ/mol) |
| --- | --- | --- |
| 1 | C1-S2-P5-C6 94°; S2-P5-C6-Cl7 -85° | 0.00 |
| 2 | C1-S2-P5-C6 -68°; S2-P5-C6-Cl7 72° | 5.25 |
| 3 | C1-S2-P5-C6 176°; S2-P5-C6-Cl7 167° | 6.76 |
| 4 | C1-S2-P5-C6 -64°; S2-P5-C6-Cl7 167° | 9.36 |
| 5 | C1-S2-P5-C6 171°; S2-P5-C6-Cl7 -99° | 13.88 |

**c1cc(CCC[C@@H]2CCNCS2)c2nnncc2c1**

| conformer | shape | ΔE (kJ/mol) |
| --- | --- | --- |
| 1 | C2-C3-C4-C5 75°; C3-C4-C5-C6 64°; C4-C5-C6-C7 -162°; C5-C6-C7-C8 -170°; C6 on C7 axial | 0.00 |
| 2 | C2-C3-C4-C5 99°; C3-C4-C5-C6 175°; C4-C5-C6-C7 175°; C5-C6-C7-C8 -173°; C6 on C7 axial | 2.61 |
| 3 | C2-C3-C4-C5 -105°; C3-C4-C5-C6 63°; C4-C5-C6-C7 -171°; C5-C6-C7-C8 -59°; C6 on C7 axial | 3.79 |
| 4 | C2-C3-C4-C5 99°; C3-C4-C5-C6 176°; C4-C5-C6-C7 56°; C5-C6-C7-C8 178°; C6 on C7 equatorial | 4.69 |
| 5 | C2-C3-C4-C5 14°; C3-C4-C5-C6 173°; C4-C5-C6-C7 60°; C5-C6-C7-C8 -177°; C6 on C7 axial | 7.15 |